Conformers (calculated, isolated molecules, atoms numbered as in the SMILES, hydrogens last, ±0.004 eV)

NC(=O)/C=C\C(=O)CC(N)=O:

conformer,shape,ΔE (eV)
1,H12-N1-C2-O3 3°; N1-C2-C4-C5 178°; C4-C5-C6-O7 -101°; C5-C6-C8-C9 -163°; C6-C8-C9-N10 71°; hydrogen bond N10-H···O3 2.07 Å,0.000
2,H12-N1-C2-O3 -3°; N1-C2-C4-C5 -177°; C4-C5-C6-O7 -109°; C5-C6-C8-C9 -145°; C6-C8-C9-N10 -33°; hydrogen bond N10-H···O7 2.00 Å,0.030
3,H12-N1-C2-O3 175°; N1-C2-C4-C5 19°; C4-C5-C6-O7 -18°; C5-C6-C8-C9 -163°; C6-C8-C9-N10 -28°; hydrogen bond N1-H···O7 1.83 Å; hydrogen bond N10-H···O7 1.98 Å,0.042

19
NC(=O)/C=C\C(=O)CC(N)=O conformer 1, 0.000 eV
N 0.6563 -2.4035 -2.0359
C 0.3261 -1.5229 -1.0643
O 1.0644 -0.6034 -0.7412
C -0.9970 -1.7448 -0.4317
C -1.4270 -0.9712 0.5668
C -0.6398 0.1490 1.1875
O -0.0873 -0.0326 2.2458
C -0.6964 1.4939 0.4974
C 0.4184 2.4192 0.9518
N 1.6468 2.0539 0.5113
O 0.2042 3.4130 1.6167
H 1.5564 -2.3194 -2.4714
H 0.0693 -3.1811 -2.2654
H -1.6075 -2.5650 -0.7867
H -2.3881 -1.1706 1.0250
H -0.6647 1.3465 -0.5810
H -1.6468 1.9620 0.7568
H 2.4335 2.5397 0.9013
H 1.7792 1.1373 0.1172

19
NC(=O)/C=C\C(=O)CC(N)=O conformer 2, 0.030 eV
N 0.2820 2.9980 -1.1689
C 0.0908 1.8471 -0.4804
O -0.5964 0.9317 -0.9011
C 0.7693 1.7672 0.8383
C 0.6789 0.6512 1.5627
C -0.0995 -0.5649 1.1499
O -1.1283 -0.8260 1.7395
C 0.5403 -1.4828 0.1354
C -0.3705 -2.1758 -0.8708
N -1.6070 -2.4990 -0.4339
O 0.0562 -2.4665 -1.9712
H -0.1209 3.0772 -2.0844
H 0.9053 3.7100 -0.8428
H 1.3146 2.6252 1.2090
H 1.1382 0.5940 2.5416
H 1.2968 -0.9561 -0.4372
H 1.0447 -2.2694 0.7063
H -2.2465 -2.8690 -1.1130
H -1.9481 -2.0920 0.4211

19
NC(=O)/C=C\C(=O)CC(N)=O conformer 3, 0.042 eV
N 1.7275 1.7128 1.5998
C 0.6652 1.7041 2.4253
O 0.7148 2.0516 3.5948
C -0.6704 1.2703 1.8968
C -1.0752 0.5673 0.8243
C -0.3102 -0.0100 -0.3070
O 0.8227 0.3312 -0.6102
C -1.0930 -1.0317 -1.1001
C -0.3827 -2.0025 -2.0348
N 0.7878 -1.5962 -2.5717
O -0.9189 -3.0593 -2.3049
H 1.6580 1.3477 0.6630
H 2.6102 1.9798 1.9958
H -1.4402 1.5508 2.6040
H -2.1351 0.3462 0.7800
H -1.6989 -1.6338 -0.4250
H -1.8063 -0.4665 -1.7099
H 1.2800 -2.2570 -3.1453
H 1.2646 -0.8048 -2.1750

NC(=O)/C=C\C(=O)CS:

conformer,shape,ΔE (eV)
1,H10-N1-C2-O3 -174°; N1-C2-C4-C5 -19°; C4-C5-C6-O7 20°; C5-C6-C8-S9 -75°; C6-C8-S9-H16 -60°; hydrogen bond N1-H···O7 1.82 Å,0.000
2,H10-N1-C2-O3 6°; N1-C2-C4-C5 177°; C4-C5-C6-O7 -106°; C5-C6-C8-S9 75°; C6-C8-S9-H16 62°,0.043
3,H10-N1-C2-O3 5°; N1-C2-C4-C5 26°; C4-C5-C6-O7 -24°; C5-C6-C8-S9 -170°; C6-C8-S9-H16 -27°; hydrogen bond N1-H···O7 1.85 Å,0.049
4,H10-N1-C2-O3 -170°; N1-C2-C4-C5 -168°; C4-C5-C6-O7 88°; C5-C6-C8-S9 22°; C6-C8-S9-H16 63°,0.092
5,H10-N1-C2-O3 175°; N1-C2-C4-C5 178°; C4-C5-C6-O7 -102°; C5-C6-C8-S9 180°; C6-C8-S9-H16 -4°,0.105

16
NC(=O)/C=C\C(=O)CS conformer 1, 0.000 eV
N 0.9082 1.2754 2.0228
C 0.5564 0.0326 2.4004
O 0.5149 -0.3334 3.5655
C 0.2215 -0.9822 1.3486
C -0.1361 -0.9029 0.0551
C -0.3053 0.2759 -0.8259
O 0.1688 1.3810 -0.6274
C -1.1008 0.0292 -2.0859
S -0.0744 -0.8813 -3.2736
H 0.8359 1.5630 1.0581
H 1.0868 1.9382 2.7550
H 0.2170 -1.9700 1.7912
H -0.3893 -1.8387 -0.4280
H -1.4283 0.9768 -2.5012
H -1.9586 -0.6127 -1.8923
H 0.8832 0.0491 -3.3624

16
NC(=O)/C=C\C(=O)CS conformer 2, 0.043 eV
N -1.3471 1.1338 2.4897
C -0.7378 0.4452 1.4917
O -1.0225 -0.7099 1.2226
C 0.2901 1.2060 0.7373
C 1.0084 0.6271 -0.2262
C 0.9159 -0.8221 -0.6171
O 1.8021 -1.5803 -0.2951
C -0.1965 -1.2422 -1.5405
S 0.2118 -0.6883 -3.2231
H -1.9968 0.6425 3.0757
H -1.0388 2.0469 2.7600
H 0.4642 2.2426 0.9956
H 1.7713 1.1943 -0.7430
H -1.1297 -0.7515 -1.2800
H -0.3175 -2.3202 -1.5025
H 1.3229 -1.4238 -3.3451

16
NC(=O)/C=C\C(=O)CS conformer 3, 0.049 eV
N 2.0928 -0.1773 1.3308
C 2.3545 0.5458 0.2262
O 3.3318 1.2675 0.1041
C 1.4252 0.4447 -0.9466
C 0.1257 0.1275 -1.0713
C -0.8567 -0.3098 -0.0506
O -0.5717 -0.8488 1.0005
C -2.2959 -0.0809 -0.4673
S -3.5075 -0.3218 0.8415
H 2.7052 -0.0431 2.1150
H 1.2129 -0.6582 1.4348
H 1.9281 0.7920 -1.8398
H -0.3037 0.2545 -2.0586
H -2.4907 -0.7452 -1.3130
H -2.3935 0.9391 -0.8391
H -2.7561 -1.1860 1.5335

16
NC(=O)/C=C\C(=O)CS conformer 4, 0.092 eV
N 2.1681 -1.7542 -0.6269
C 1.2224 -0.8443 -0.2862
O 1.3919 -0.0245 0.6035
C -0.0528 -0.9359 -1.0377
C -0.9539 0.0414 -0.9486
C -0.7193 1.3540 -0.2557
O -0.2288 2.2686 -0.8755
C -1.2322 1.5808 1.1534
S -1.5669 0.1186 2.1550
H 2.0682 -2.3211 -1.4467
H 3.0739 -1.6696 -0.2030
H -0.2475 -1.8132 -1.6402
H -1.8985 -0.0432 -1.4720
H -2.1877 2.1015 1.0638
H -0.5363 2.2539 1.6466
H -0.3006 -0.3129 2.1705

NC(=O)/C=C/C(=O)C[SiH3]:

conformer,shape,ΔE (eV)
1,H10-N1-C2-O3 -1°; N1-C2-C4-C5 -178°; C4-C5-C6-O7 -2°; C5-C6-C8-Si9 84°,0.000
2,H10-N1-C2-O3 179°; N1-C2-C4-C5 180°; C4-C5-C6-O7 0°; C5-C6-C8-Si9 -180°,0.045
3,H10-N1-C2-O3 -174°; N1-C2-C4-C5 -178°; C4-C5-C6-O7 -174°; C5-C6-C8-Si9 -87°,0.049
4,H10-N1-C2-O3 163°; N1-C2-C4-C5 -22°; C4-C5-C6-O7 180°; C5-C6-C8-Si9 87°,0.064

18
NC(=O)/C=C/C(=O)C[SiH3] conformer 1, 0.000 eV
N -3.1042 -0.2322 2.2971
C -2.4773 -0.3874 1.1021
O -3.0805 -0.5548 0.0592
C -0.9897 -0.3360 1.1785
C -0.2529 -0.4251 0.0704
C 1.2375 -0.3790 0.1346
O 1.8215 -0.2317 1.1904
C 1.9647 -0.4817 -1.1710
Si 2.0800 1.2010 -2.0166
H -4.1070 -0.2370 2.3144
H -2.5954 -0.0725 3.1444
H -0.4972 -0.2230 2.1371
H -0.7467 -0.5367 -0.8870
H 2.9759 -0.8429 -0.9887
H 1.4474 -1.1619 -1.8498
H 2.8276 2.1329 -1.1556
H 2.7739 1.0392 -3.3071
H 0.7225 1.7289 -2.2524

18
NC(=O)/C=C/C(=O)C[SiH3] conformer 2, 0.045 eV
N 1.0455 3.3589 -2.0466
C 1.3686 2.4488 -1.0918
O 2.4012 2.5031 -0.4516
C 0.3478 1.3808 -0.8928
C 0.5419 0.4209 0.0127
C -0.4684 -0.6532 0.2248
O -1.4973 -0.6919 -0.4236
C -0.1626 -1.6881 1.2754
Si -1.5310 -2.9700 1.4151
H 0.2011 3.2885 -2.5795
H 1.6962 4.0963 -2.2445
H -0.5594 1.3799 -1.4852
H 1.4481 0.4229 0.6050
H -0.0002 -1.1801 2.2308
H 0.7957 -2.1585 1.0360
H -1.1381 -3.9331 2.4646
H -1.6914 -3.6939 0.1433
H -2.7977 -2.3313 1.8078

18
NC(=O)/C=C/C(=O)C[SiH3] conformer 3, 0.049 eV
N -0.3901 -1.5730 2.9187
C -0.9776 -0.4934 2.3360
O -1.7381 0.2424 2.9316
C -0.6202 -0.2999 0.8993
C -1.0995 0.7480 0.2239
C -0.7912 1.0628 -1.1938
O -1.2071 2.1013 -1.6715
C 0.0575 0.1214 -2.0028
Si 1.8996 0.4762 -1.8234
H 0.3034 -2.1176 2.4450
H -0.5465 -1.7247 3.8982
H 0.0396 -1.0216 0.4338
H -1.7466 1.4529 0.7306
H -0.1985 0.2683 -3.0518
H -0.1292 -0.9202 -1.7411
H 2.1787 1.8691 -2.2081
H 2.3217 0.2564 -0.4258
H 2.6439 -0.4484 -2.6987

18
NC(=O)/C=C/C(=O)C[SiH3] conformer 4, 0.064 eV
N 0.7402 0.8407 3.1931
C -0.1890 1.2021 2.2667
O -0.8994 2.1816 2.3906
C -0.2805 0.3569 1.0428
C 0.6961 -0.4327 0.5834
C 0.6330 -1.2358 -0.6658
O 1.5968 -1.9141 -0.9698
C -0.5846 -1.1683 -1.5386
Si -0.4859 0.2480 -2.7824
H 1.1302 -0.0820 3.1946
H 0.7424 1.3577 4.0536
H -1.2080 0.4894 0.5039
H 1.6442 -0.5191 1.1001
H -0.6384 -2.0975 -2.1046
H -1.4984 -1.0573 -0.9556
H 0.7023 0.0660 -3.6326
H -1.7058 0.2290 -3.6098
H -0.3950 1.5354 -2.0695

NC(=O)/C=C\C(=O)C[SiH3]:

conformer,shape,ΔE (eV)
1,H10-N1-C2-O3 -4°; N1-C2-C4-C5 -21°; C4-C5-C6-O7 22°; C5-C6-C8-Si9 -86°; hydrogen bond N1-H···O7 1.81 Å,0.000
2,H10-N1-C2-O3 -4°; N1-C2-C4-C5 -19°; C4-C5-C6-O7 15°; C5-C6-C8-Si9 82°; hydrogen bond N1-H···O7 1.80 Å,0.004
3,H10-N1-C2-O3 -6°; N1-C2-C4-C5 -25°; C4-C5-C6-O7 22°; C5-C6-C8-Si9 169°; hydrogen bond N1-H···O7 1.83 Å,0.059
4,H10-N1-C2-O3 0°; N1-C2-C4-C5 1°; C4-C5-C6-O7 -2°; C5-C6-C8-Si9 -179°; hydrogen bond N1-H···O7 1.80 Å,0.060
5,H10-N1-C2-O3 171°; N1-C2-C4-C5 27°; C4-C5-C6-O7 -25°; C5-C6-C8-Si9 -150°; hydrogen bond N1-H···O7 1.83 Å,0.065

18
NC(=O)/C=C\C(=O)C[SiH3] conformer 1, 0.000 eV
N -0.1508 2.1125 -2.1165
C 0.5516 1.0952 -2.6462
O 1.1274 1.1560 -3.7225
C 0.6184 -0.2053 -1.9022
C 0.4337 -0.5499 -0.6165
C 0.0289 0.2681 0.5570
O -0.5719 1.3276 0.4815
C 0.3550 -0.3300 1.8911
Si -1.0081 -1.5013 2.4726
H -0.1426 2.9809 -2.6195
H -0.5290 2.0458 -1.1821
H 0.9636 -0.9853 -2.5685
H 0.6524 -1.5822 -0.3676
H 0.4386 0.4726 2.6225
H 1.2900 -0.8904 1.8528
H -2.2734 -0.7584 2.5881
H -1.1635 -2.5966 1.4960
H -0.6204 -2.0592 3.7798

18
NC(=O)/C=C\C(=O)C[SiH3] conformer 2, 0.004 eV
N -0.7706 1.6075 -2.2890
C 0.2991 2.1610 -1.6910
O 0.6091 3.3375 -1.8078
C 1.1956 1.2959 -0.8553
C 1.0548 0.0988 -0.2591
C -0.0811 -0.8615 -0.2591
O -1.0172 -0.8192 -1.0407
C -0.0311 -1.9070 0.8118
Si -0.6743 -1.2289 2.4548
H -1.3715 2.2253 -2.8034
H -1.0507 0.6626 -2.0643
H 2.1238 1.8206 -0.6686
H 1.8894 -0.2187 0.3548
H -0.6609 -2.7448 0.5166
H 0.9898 -2.2548 0.9748
H -2.0499 -0.7367 2.2721
H -0.6483 -2.3133 3.4518
H 0.1939 -0.1240 2.9015

18
NC(=O)/C=C\C(=O)C[SiH3] conformer 3, 0.059 eV
N 0.3175 -2.3680 -1.5199
C 1.3717 -2.4543 -0.6874
O 2.3604 -3.1350 -0.9136
C 1.3295 -1.7143 0.6166
C 0.6762 -0.6187 1.0402
C -0.3145 0.2418 0.3459
O -0.9850 -0.1190 -0.6090
C -0.4874 1.6284 0.9107
Si -1.4998 2.7343 -0.2277
H 0.4047 -2.8307 -2.4066
H -0.4069 -1.6840 -1.3571
H 2.0525 -2.1420 1.2993
H 0.9378 -0.2614 2.0292
H 0.4922 2.0620 1.1256
H -0.9836 1.5351 1.8823
H -0.8615 2.8030 -1.5529
H -2.8798 2.2381 -0.3449
H -1.5239 4.0847 0.3693

18
NC(=O)/C=C\C(=O)C[SiH3] conformer 4, 0.060 eV
N 1.5786 -2.3385 0.3860
C 1.5054 -1.9473 1.6695
O 2.0154 -2.5627 2.5945
C 0.7617 -0.6904 2.0130
C 0.0737 0.2301 1.3126
C -0.2175 0.3510 -0.1383
O 0.1834 -0.4240 -0.9930
C -1.0691 1.5303 -0.5334
Si -1.4103 1.5718 -2.3839
H 2.0866 -3.1822 0.1948
H 1.1477 -1.7957 -0.3486
H 0.8164 -0.5327 3.0826
H -0.3552 1.0344 1.8981
H -0.5697 2.4474 -0.2069
H -2.0030 1.4963 0.0352
H -2.1346 0.3579 -2.7941
H -0.1524 1.7027 -3.1364
H -2.2571 2.7516 -2.6514

NC(=O)/C=C/C(=O)Cc1ccco1:

conformer,shape,ΔE (eV)
1,H14-N1-C2-O3 179°; N1-C2-C4-C5 -178°; C4-C5-C6-O7 4°; C5-C6-C8-C9 49°; C6-C8-C9-C10 -117°,0.000
2,H14-N1-C2-O3 1°; N1-C2-C4-C5 179°; C4-C5-C6-O7 2°; C5-C6-C8-C9 -55°; C6-C8-C9-C10 -86°,0.005
3,H14-N1-C2-O3 177°; N1-C2-C4-C5 177°; C4-C5-C6-O7 -2°; C5-C6-C8-C9 -54°; C6-C8-C9-C10 -83°,0.006
4,H14-N1-C2-O3 8°; N1-C2-C4-C5 -26°; C4-C5-C6-O7 177°; C5-C6-C8-C9 -73°; C6-C8-C9-C10 -74°,0.062

NC(=O)CC(=O)/C=C/B(O)O:

conformer,shape,ΔE (eV)
1,H12-N1-C2-O3 169°; N1-C2-C4-C5 64°; C2-C4-C5-O6 -90°; C4-C5-C7-C8 -13°; C7-C8-B9-O10 -7°,0.000
2,H12-N1-C2-O3 -7°; N1-C2-C4-C5 -25°; C2-C4-C5-O6 18°; C4-C5-C7-C8 -177°; C7-C8-B9-O10 16°; hydrogen bond N1-H···O6 1.96 Å,0.070
3,H12-N1-C2-O3 -168°; N1-C2-C4-C5 -58°; C2-C4-C5-O6 77°; C4-C5-C7-C8 13°; C7-C8-B9-O10 -178°; hydrogen bond N1-H···O6 2.28 Å,0.117
4,H12-N1-C2-O3 167°; N1-C2-C4-C5 24°; C2-C4-C5-O6 -14°; C4-C5-C7-C8 180°; C7-C8-B9-O10 -1°; hydrogen bond N1-H···O6 1.95 Å,0.126

19
NC(=O)CC(=O)/C=C/B(O)O conformer 1, 0.000 eV
N 2.3141 2.0950 0.1525
C 2.1030 0.7643 0.3016
O 2.6066 -0.0818 -0.4107
C 1.1727 0.4140 1.4559
C -0.2121 0.9744 1.1895
O -0.4999 2.0944 1.5714
C -1.1725 0.1775 0.3964
C -0.8323 -0.9092 -0.3149
B -1.8579 -1.6536 -1.2336
O -3.1610 -1.2742 -1.1924
O -1.4966 -2.6636 -2.0757
H 1.7495 2.7535 0.6594
H 2.8196 2.4041 -0.6573
H 1.5357 0.8815 2.3690
H 1.1721 -0.6647 1.5652
H -2.1789 0.5766 0.3618
H 0.2007 -1.2440 -0.2772
H -3.7028 -1.7830 -1.7989
H -0.5601 -2.8614 -2.0620

19
NC(=O)CC(=O)/C=C/B(O)O conformer 2, 0.070 eV
N -1.8883 -2.5044 1.8636
C -0.7005 -2.0743 2.3379
O -0.1160 -2.5908 3.2716
C -0.1162 -0.8254 1.6923
C -0.4977 -0.4400 0.2811
O -1.4752 -0.8729 -0.2985
C 0.4019 0.5575 -0.3667
C 0.1554 1.0390 -1.5924
B 1.0432 2.1027 -2.3231
O 2.3121 2.4286 -1.9427
O 0.5051 2.7344 -3.3956
H -2.2499 -3.3596 2.2449
H -2.2250 -2.1424 0.9861
H -0.3923 0.0217 2.3294
H 0.9670 -0.9067 1.7718
H 1.2584 0.8823 0.2161
H -0.7397 0.6690 -2.0823
H 2.6461 1.9122 -1.2098
H 1.1117 3.3690 -3.7835

19
NC(=O)CC(=O)/C=C/B(O)O conformer 3, 0.117 eV
N -1.5360 -2.8767 -0.7286
C -0.2607 -2.4319 -0.6074
O 0.5874 -2.5661 -1.4657
C 0.0416 -1.7669 0.7320
C -0.8833 -0.5913 0.9730
O -2.0332 -0.7883 1.3291
C -0.4130 0.7862 0.7175
C 0.7109 1.0972 0.0527
B 1.1016 2.5740 -0.2741
O 2.2413 2.7689 -0.9951
O 0.2846 3.5675 0.1800
H -2.2298 -2.5753 -0.0659
H -1.8268 -3.2166 -1.6269
H -0.1505 -2.4862 1.5271
H 1.0896 -1.4928 0.7332
H -1.0950 1.5595 1.0503
H 1.3566 0.2998 -0.2983
H 2.4601 3.6806 -1.1900
H 0.5545 4.4584 -0.0427

19
NC(=O)CC(=O)/C=C/B(O)O conformer 4, 0.126 eV
N -3.5020 -1.0419 -0.6629
C -2.6194 -1.9505 -0.1947
O -2.9301 -3.0686 0.1718
C -1.1519 -1.5488 -0.2062
C -0.7503 -0.0907 -0.1922
O -1.5187 0.8267 -0.4148
C 0.6905 0.1582 0.0916
C 1.1971 1.3979 0.1296
B 2.7048 1.6794 0.4177
O 3.5181 0.6099 0.6586
O 3.1121 2.9799 0.4061
H -3.2061 -0.0831 -0.7561
H -4.4755 -1.2772 -0.5930
H -0.7066 -1.9871 -1.1053
H -0.6753 -2.0615 0.6289
H 1.3222 -0.7044 0.2677
H 0.5116 2.2181 -0.0547
H 4.4370 0.8179 0.8279
H 4.0425 3.1257 0.5800